# Calculated conformers (gas phase, atoms numbered as in the SMILES, hydrogens last, ±0.4 kJ/mol)

## C=Cc1cnc(CCO)c(/N=C(\OC)[C@@H]2CCNC2)c1

| conformer | shape | energy above the lowest (kJ/mol) |
| --- | --- | --- |
| 1 | C1-C2-C3-C4 180°; N5-C6-C7-C8 8°; C6-C7-C8-O9 -65°; C7-C8-O9-H29 64°; C6-C10-N11-C12 82°; hydrogen bond O9-H···N5 2.08 Å | 0.00 |
| 2 | C1-C2-C3-C4 -177°; N5-C6-C7-C8 16°; C6-C7-C8-O9 -67°; C7-C8-O9-H29 62°; C6-C10-N11-C12 -78°; hydrogen bond O9-H···N5 2.06 Å | 3.47 |
| 3 | C1-C2-C3-C4 178°; N5-C6-C7-C8 79°; C6-C7-C8-O9 67°; C7-C8-O9-H29 -57°; C6-C10-N11-C12 104° | 3.91 |
| 4 | C1-C2-C3-C4 20°; N5-C6-C7-C8 -10°; C6-C7-C8-O9 65°; C7-C8-O9-H29 -63°; C6-C10-N11-C12 -82°; hydrogen bond O9-H···N5 2.07 Å | 8.88 |

## COC(=O)Nc1ccccc1[C@@H](OCCO)c1cnnc(Cl)c1

| conformer | shape | energy above the lowest (kJ/mol) |
| --- | --- | --- |
| 1 | C1-O2-C3-O4 2°; O2-C3-N5-C6 -162°; C3-N5-C6-C7 -14°; C10-C11-C12-O13 133°; C11-C12-O13-C14 -64°; hydrogen bond N5-H···O13 1.95 Å | 0.00 |
| 2 | C1-O2-C3-O4 1°; O2-C3-N5-C6 178°; C3-N5-C6-C7 22°; C10-C11-C12-O13 127°; C11-C12-O13-C14 -67°; hydrogen bond N5-H···O13 2.05 Å | 4.32 |
| 3 | C1-O2-C3-O4 0°; O2-C3-N5-C6 177°; C3-N5-C6-C7 21°; C10-C11-C12-O13 128°; C11-C12-O13-C14 -58°; hydrogen bond N5-H···O13 2.06 Å | 6.01 |
| 4 | C1-O2-C3-O4 2°; O2-C3-N5-C6 -179°; C3-N5-C6-C7 17°; C10-C11-C12-O13 131°; C11-C12-O13-C14 -66°; hydrogen bond N5-H···O13 2.01 Å | 6.29 |
| 5 | C1-O2-C3-O4 -1°; O2-C3-N5-C6 -13°; C3-N5-C6-C7 62°; C10-C11-C12-O13 125°; C11-C12-O13-C14 -65°; hydrogen bond N5-H···O13 2.13 Å | 11.64 |

## CCN1C[C@@H](C(C)=O)CC1=O

| conformer | shape | energy above the lowest (kJ/mol) |
| --- | --- | --- |
| 1 | C1-C2-N3-C4 -74°; C4-C5-C6-C7 179° | 0.00 |
| 2 | C1-C2-N3-C4 79°; C4-C5-C6-C7 -174° | 0.62 |
| 3 | C1-C2-N3-C4 75°; C4-C5-C6-C7 176° | 1.41 |
| 4 | C1-C2-N3-C4 -75°; C4-C5-C6-C7 -66° | 2.62 |
| 5 | C1-C2-N3-C4 -81°; C4-C5-C6-C7 60° | 3.43 |

## OC1CCN(O)CC1

| conformer | shape | energy above the lowest (kJ/mol) |
| --- | --- | --- |
| 1 | H9-O1-C2-C3 178°; C4-N5-O6-H15 -121°; O1 on C2 equatorial; O6 on N5 equatorial | 0.00 |
| 2 | H9-O1-C2-C3 62°; C4-N5-O6-H15 -121°; O1 on C2 equatorial; O6 on N5 equatorial | 0.30 |
| 3 | H9-O1-C2-C3 -64°; C4-N5-O6-H15 -121°; O1 on C2 axial; O6 on N5 equatorial | 2.42 |
| 4 | H9-O1-C2-C3 62°; C4-N5-O6-H15 -120°; O1 on C2 axial; O6 on N5 axial | 9.74 |
| 5 | H9-O1-C2-C3 68°; C4-N5-O6-H15 -126° | 17.52 |

## CO[C@@H](OC(C)=O)O[C@@H]1NC[C@@H]2N[C@@H]2O1

| conformer | shape | energy above the lowest (kJ/mol) |
| --- | --- | --- |
| 1 | C1-O2-C3-O4 -60°; O2-C3-O4-C5 -100°; C3-O4-C5-C6 -174°; O2-C3-O8-C9 -176°; C3-O8-C9-N10 90° | 0.00 |
| 2 | C1-O2-C3-O4 175°; O2-C3-O4-C5 -145°; C3-O4-C5-C6 -172°; O2-C3-O8-C9 165°; C3-O8-C9-N10 -154° | 2.92 |
| 3 | C1-O2-C3-O4 167°; O2-C3-O4-C5 -84°; C3-O4-C5-C6 176°; O2-C3-O8-C9 164°; C3-O8-C9-N10 -73° | 4.92 |
| 4 | C1-O2-C3-O4 72°; O2-C3-O4-C5 -167°; C3-O4-C5-C6 -177°; O2-C3-O8-C9 115°; C3-O8-C9-N10 -62°; hydrogen bond N13-H···O8 2.24 Å | 6.85 |
| 5 | C1-O2-C3-O4 174°; O2-C3-O4-C5 -147°; C3-O4-C5-C6 -172°; O2-C3-O8-C9 166°; C3-O8-C9-N10 -154° | 10.46 |

## CO[C@@H](OC(C)=O)O[C@@H]1NC[C@H]2N[C@H]2O1

| conformer | shape | energy above the lowest (kJ/mol) |
| --- | --- | --- |
| 1 | C1-O2-C3-O4 171°; O2-C3-O4-C5 -86°; C3-O4-C5-C6 178°; O2-C3-O8-C9 149°; C3-O8-C9-N10 -177° | 0.00 |
| 2 | C1-O2-C3-O4 -62°; O2-C3-O4-C5 -143°; C3-O4-C5-C6 -176°; O2-C3-O8-C9 170°; C3-O8-C9-N10 -157° | 2.27 |
| 3 | C1-O2-C3-O4 168°; O2-C3-O4-C5 -84°; C3-O4-C5-C6 177°; O2-C3-O8-C9 175°; C3-O8-C9-N10 -63° | 3.09 |
| 4 | C1-O2-C3-O4 168°; O2-C3-O4-C5 -86°; C3-O4-C5-C6 178°; O2-C3-O8-C9 150°; C3-O8-C9-N10 180° | 5.63 |
| 5 | C1-O2-C3-O4 175°; O2-C3-O4-C5 -169°; C3-O4-C5-C6 -172°; O2-C3-O8-C9 -65°; C3-O8-C9-N10 -100° | 6.10 |